# Conformers (computed, isolated molecules, atoms numbered as in the SMILES, hydrogens last, from a machine-learned potential, ±0.4 kJ/mol)

## O=C(O[C@@H]1[C@@H]2CCCC[C@@H]21)n1cc2c(n1)CCOC2

conformer,shape,relative energy (kJ/mol)
1,O1-C2-O3-C4 5°; C2-O3-C4-C5 158°; O1-C2-N11-C12 3°,0.0
2,O1-C2-O3-C4 6°; C2-O3-C4-C5 157°; O1-C2-N11-C12 3°,0.4
3,O1-C2-O3-C4 -4°; C2-O3-C4-C5 -83°; O1-C2-N11-C12 180°,8.2
4,O1-C2-O3-C4 -2°; C2-O3-C4-C5 -141°; O1-C2-N11-C12 179°,14.8

## O=C(O[C@@H]1[C@@H]2CCO[C@@H]21)c1nsc2ccccc12

conformer,shape,relative energy (kJ/mol)
1,O1-C2-O3-C4 10°; C2-O3-C4-C5 152°; O1-C2-C10-N11 -170°,0.0
2,O1-C2-O3-C4 -6°; C2-O3-C4-C5 -90°; O1-C2-C10-N11 165°,2.7
3,O1-C2-O3-C4 -7°; C2-O3-C4-C5 -84°; O1-C2-C10-N11 169°,2.7
4,O1-C2-O3-C4 11°; C2-O3-C4-C5 144°; O1-C2-C10-N11 -173°,4.3
5,O1-C2-O3-C4 -2°; C2-O3-C4-C5 -86°; O1-C2-C10-N11 1°,7.9

## O=C(O[C@@H]1[C@H]2CCO[C@H]21)c1nsc2ccccc12

conformer,shape,relative energy (kJ/mol)
1,O1-C2-O3-C4 -4°; C2-O3-C4-C5 -92°; O1-C2-C10-N11 171°,0.0
2,O1-C2-O3-C4 3°; C2-O3-C4-C5 166°; O1-C2-C10-N11 -178°,1.4
3,O1-C2-O3-C4 3°; C2-O3-C4-C5 165°; O1-C2-C10-N11 -176°,4.7
4,O1-C2-O3-C4 -2°; C2-O3-C4-C5 -88°; O1-C2-C10-N11 -3°,8.4

## O=C(O[C@@H]1C[C@@H](C#Cc2cc[nH]n2)CO1)c1ccccc1

conformer,shape,relative energy (kJ/mol)
1,O1-C2-O3-C4 3°; C2-O3-C4-C5 -83°; O1-C2-C16-C17 3°,0.0
2,O1-C2-O3-C4 3°; C2-O3-C4-C5 -83°; O1-C2-C16-C17 -176°,0.2
3,O1-C2-O3-C4 3°; C2-O3-C4-C5 -83°; O1-C2-C16-C17 -177°,0.3
4,O1-C2-O3-C4 3°; C2-O3-C4-C5 -84°; O1-C2-C16-C17 1°,0.3
5,O1-C2-O3-C4 5°; C2-O3-C4-C5 -163°; O1-C2-C16-C17 -179°,0.8

## O=C(O[C@@H]1C[C@@H](C(=O)Oc2ccncc2)CN1)c1cnncn1

conformer,shape,relative energy (kJ/mol)
1,O1-C2-O3-C4 1°; C2-O3-C4-C5 -179°; C5-C6-C7-O8 6°; C6-C7-O9-C10 -180°; C7-O9-C10-C11 -54°,0.0
2,O1-C2-O3-C4 2°; C2-O3-C4-C5 -79°; C5-C6-C7-O8 0°; C6-C7-O9-C10 -175°; C7-O9-C10-C11 -130°,3.0
3,O1-C2-O3-C4 0°; C2-O3-C4-C5 -180°; C5-C6-C7-O8 8°; C6-C7-O9-C10 -177°; C7-O9-C10-C11 50°,4.6
4,O1-C2-O3-C4 2°; C2-O3-C4-C5 -82°; C5-C6-C7-O8 119°; C6-C7-O9-C10 -179°; C7-O9-C10-C11 -132°,4.7
5,O1-C2-O3-C4 1°; C2-O3-C4-C5 -82°; C5-C6-C7-O8 54°; C6-C7-O9-C10 -179°; C7-O9-C10-C11 55°,7.3

## O=C(O[C@@H]1C[C@@H](Cl)CC[C@H]1NO)c1ccccc1

conformer,shape,relative energy (kJ/mol)
1,O1-C2-O3-C4 0°; C2-O3-C4-C5 -155°; C9-C10-N11-O12 -70°; C10-N11-O12-H29 128°; O1-C2-C13-C14 -3°; O3 on C4 axial; Cl7 on C6 equatorial; N11 on C10 axial,0.0
2,O1-C2-O3-C4 0°; C2-O3-C4-C5 -83°; C9-C10-N11-O12 178°; C10-N11-O12-H29 124°; O1-C2-C13-C14 -2°; O3 on C4 axial; Cl7 on C6 equatorial; N11 on C10 axial,3.3
3,O1-C2-O3-C4 -1°; C2-O3-C4-C5 -156°; C9-C10-N11-O12 51°; C10-N11-O12-H29 133°; O1-C2-C13-C14 180°; O3 on C4 axial; Cl7 on C6 equatorial; N11 on C10 axial,11.4
4,O1-C2-O3-C4 4°; C2-O3-C4-C5 -143°; C9-C10-N11-O12 57°; C10-N11-O12-H29 104°; O1-C2-C13-C14 -1°; hydrogen bond O12-H···O1 2.04 Å,15.7
5,O1-C2-O3-C4 -2°; C2-O3-C4-C5 -134°; C9-C10-N11-O12 -168°; C10-N11-O12-H29 -102°; O1-C2-C13-C14 -2°; hydrogen bond O12-H···O1 2.11 Å,19.3